Computed enthalpies of homolysis (isolated molecules, 298.15 K, some bonds left out, ±2 kJ/mol)

**CC(=O)n1ccc(OC2CCC3COCC32)c1**

bond: radicals formed | enthalpy of homolysis (kJ/mol)
- C-H: CC(=O)n1c[c]c(OC2CCC3COCC32)c1 + hydrogen atom, [H] | 503.9
- C-H: CC(=O)n1[c]cc(OC2CCC3COCC32)c1 + hydrogen atom, [H] | 502.5
- C-H: CC(=O)n1[c]c(OC2CCC3COCC32)cc1 + hydrogen atom, [H] | 502.4
- C-O: CC(=O)n1c[c]cc1 + [O]C1CCC2COCC12 | 444.9
- C-H: CC(=O)n1ccc(OC2CC[C]3COCC32)c1 + hydrogen atom, [H] | 424.9
- C-H: CC(=O)n1ccc(OC2CCC3COC[C]32)c1 + hydrogen atom, [H] | 424.5
- C-H: CC(=O)n1ccc(OC2[CH]CC3COCC32)c1 + hydrogen atom, [H] | 420.4
- C-H: CC(=O)n1ccc(OC2C[CH]C3COCC32)c1 + hydrogen atom, [H] | 413.0
- C-H: [CH2]C(=O)n1ccc(OC2CCC3COCC32)c1 + hydrogen atom, [H] | 412.6
- C-H: CC(=O)n1ccc(O[C]2CCC3COCC23)c1 + hydrogen atom, [H] | 408.0
- C-H: CC(=O)n1ccc(OC2CCC3CO[CH]C32)c1 + hydrogen atom, [H] | 401.3
- C-H: CC(=O)n1ccc(OC2CCC3[CH]OCC32)c1 + hydrogen atom, [H] | 395.2
- C-C: methyl radical, [CH3] + O=[C]n1ccc(OC2CCC3COCC32)c1 | 376.3
- C-N: acetyl radical, C[C]=O + C1=CC(OC2CCC3COCC32)=C[N]1 | 327.7
- C-O: CC(=O)n1ccc([O])c1 + [CH]1CCC2COCC12 | 261.3

**CC(=O)n1cnnc1OC(=O)N1COc2ccccc21**

- C-H: CC(=O)n1[c]nnc1OC(=O)N1COc2ccccc21 + hydrogen atom, [H] | 489.4
- C-H: CC(=O)n1cnnc1OC(=O)N1COc2ccc[c]c21 + hydrogen atom, [H] | 485.1
- C-H: CC(=O)n1cnnc1OC(=O)N1COc2[c]cccc21 + hydrogen atom, [H] | 483.6
- C-H: CC(=O)n1cnnc1OC(=O)N1COc2cc[c]cc21 + hydrogen atom, [H] | 475.7
- C-H: CC(=O)n1cnnc1OC(=O)N1COc2c[c]ccc21 + hydrogen atom, [H] | 474.3
- C-H: [CH2]C(=O)n1cnnc1OC(=O)N1COc2ccccc21 + hydrogen atom, [H] | 411.9
- C-C: methyl radical, [CH3] + O=[C]n1cnnc1OC(=O)N1COc2ccccc21 | 385.0
- C-H: CC(=O)n1cnnc1OC(=O)N1[CH]Oc2ccccc21 + hydrogen atom, [H] | 382.3
- C-N: acetyl radical, C[C]=O + O=C(OC1=NN=C[N]1)N1COc2ccccc21 | 351.8
- C-N: CC(=O)n1cnnc1O[C]=O + c1ccc2c(c1)[N]CO2 | 326.2
- C-O: CC(=O)n1cnnc1[O] + O=[C]N1COc2ccccc21 | 282.6

**CC(=O)n1ncc(O)n1**

- C-H: CC(=O)n1n[c]c(O)n1 + hydrogen atom, [H] | 502.6
- C-O: CC(=O)n1n[c]cn1 + hydroxyl radical, [OH] | 498.2
- C-H: [CH2]C(=O)n1ncc(O)n1 + hydrogen atom, [H] | 408.6
- C-C: methyl radical, [CH3] + O=[C]n1ncc(O)n1 | 389.5
- O-H: CC(=O)n1ncc([O])n1 + hydrogen atom, [H] | 379.1
- C-N: acetyl radical, C[C]=O + OC1=N[N]N=C1 | 367.3

**CC(=O)n1nccn1**

- C-H: CC(=O)n1n[c]cn1 + hydrogen atom, [H] | 498.7
- C-H: [CH2]C(=O)n1nccn1 + hydrogen atom, [H] | 408.1
- C-C: methyl radical, [CH3] + O=[C]n1nccn1 | 390.7

**CC(=O)n1ncnn1**

- C-H: CC(=O)n1n[c]nn1 + hydrogen atom, [H] | 509.1
- C-H: [CH2]C(=O)n1ncnn1 + hydrogen atom, [H] | 407.8
- C-N: acetyl radical, C[C]=O + C1=N[N]N=N1 | 405.7
- C-C: methyl radical, [CH3] + O=[C]n1ncnn1 | 396.5

**CC(=O)n1nnnc1C**

- C-C: CC(=O)n1[c]nnn1 + methyl radical, [CH3] | 489.1
- C-H: [CH2]C(=O)n1nnnc1C + hydrogen atom, [H] | 408.6
- C-N: acetyl radical, C[C]=O + CC1=NN=N[N]1 | 398.0
- C-C: methyl radical, [CH3] + Cc1nnnn1[C]=O | 397.4
- C-H: [CH2]c1nnnn1C(C)=O + hydrogen atom, [H] | 391.5

**CC(=O)n1nnnc1C(N)=O**

- N-H: CC(=O)n1nnnc1C([NH])=O + hydrogen atom, [H] | 486.5
- C-C: CC(=O)n1[c]nnn1 + N[C]=O | 439.8
- C-N: CC(=O)n1nnnc1[C]=O + amino radical, [NH2] | 428.9
- C-H: [CH2]C(=O)n1nnnc1C(N)=O + hydrogen atom, [H] | 407.1
- C-N: acetyl radical, C[C]=O + NC(=O)C1=NN=N[N]1 | 398.9
- C-C: methyl radical, [CH3] + NC(=O)c1nnnn1[C]=O | 387.1

**CC(=O)n1nnnc1NS(=O)(=O)C1CC(C)CC1C(=O)O**

- C-N: CC(=O)n1[c]nnn1 + CC1CC(C(=O)O)C(S([NH])(=O)=O)C1 | 483.3
- O-H: CC(=O)n1nnnc1NS(=O)(=O)C1CC(C)CC1C([O])=O + hydrogen atom, [H] | 462.3
- C-O: CC(=O)n1nnnc1NS(=O)(=O)C1CC(C)CC1[C]=O + hydroxyl radical, [OH] | 460.9
- N-H: CC(=O)n1nnnc1[N]S(=O)(=O)C1CC(C)CC1C(=O)O + hydrogen atom, [H] | 439.1
- C-H: [CH2]C1CC(C(=O)O)C(S(=O)(=O)Nc2nnnn2C(C)=O)C1 + hydrogen atom, [H] | 428.2
- C-H: CC(=O)n1nnnc1NS(=O)(=O)C1CC(C)[CH]C1C(=O)O + hydrogen atom, [H] | 412.3
- C-H: [CH2]C(=O)n1nnnc1NS(=O)(=O)C1CC(C)CC1C(=O)O + hydrogen atom, [H] | 409.8
- C-H: CC(=O)n1nnnc1NS(=O)(=O)C1[CH]C(C)CC1C(=O)O + hydrogen atom, [H] | 408.0
- C-C: methyl radical, [CH3] + CC1CC(C(=O)O)C(S(=O)(=O)Nc2nnnn2[C]=O)C1 | 406.9
- C-H: C[C]1CC(C(=O)O)C(S(=O)(=O)Nc2nnnn2C(C)=O)C1 + hydrogen atom, [H] | 401.5
- C-H: CC(=O)n1nnnc1NS(=O)(=O)[C]1CC(C)CC1C(=O)O + hydrogen atom, [H] | 401.1
- C-C: CC(=O)n1nnnc1NS(=O)(=O)C1[CH]CC(C)C1 + O=[C]O | 379.4
- C-N: acetyl radical, C[C]=O + CC1CC(C(=O)O)C(S(=O)(=O)NC2=NN=N[N]2)C1 | 373.3
- C-H: CC(=O)n1nnnc1NS(=O)(=O)C1CC(C)C[C]1C(=O)O + hydrogen atom, [H] | 372.0
- C-C: CC(=O)n1nnnc1NS(=O)(=O)C1C[CH]CC1C(=O)O + methyl radical, [CH3] | 368.4
- C-S: CC(=O)n1nnnc1N[S](=O)=O + CC1C[CH]C(C(=O)O)C1 | 332.0
- N-S: CC(=O)n1nnnc1[NH] + CC1CC(C(=O)O)C([S](=O)=O)C1 | 284.9